## Calculated electron affinities of radicals (gas phase, 298.15 K, ±0.5 kcal/mol)

radical: anion | electron affinity (kcal/mol)
[C]#CCC(C)(C)C#C: [C-]#CCC(C)(C)C#C | 71.7
[C]#CC(C)(C)CC#C: [C-]#CC(C)(C)CC#C | 71.2
[CH2]C(=O)c1ccc2c(C)c[nH]c2c1: [CH2-]C(=O)c1ccc2c(C)c[nH]c2c1 | 45.3
CC(=O)c1ccc2c(c1)[N]C=C2C: CC(=O)c1ccc2c(C)c[n-]c2c1 | 62.9
CC(=C[CH]C#N)C(C)C: CC(=C[CH-]C#N)C(C)C | 37.3
NCC(O)[CH]C(=O)O: NCC(O)[CH-]C(=O)O | 52.7
NCC(O)CC([O])=O: NCC(O)CC(=O)[O-] | 90.6
[CH2]C(=O)CC(Cl)CCN: [CH2-]C(=O)CC(Cl)CCN | 53.7
CC(=O)CC(Cl)CC[NH]: CC(=O)CC(Cl)CC[NH-] | 33.1
[O]C(=O)CC(O)C(O)[SiH3]: O=C([O-])CC(O)C(O)[SiH3] | 96.9
O=C(O)[CH]C(O)C(O)[SiH3]: O=C(O)[CH-]C(O)C(O)[SiH3] | 59.5
[NH]C(=O)CNCC(F)(F)F: [NH-]C(=O)CNCC(F)(F)F | 77.3
NC(=O)[CH]NCC(F)(F)F: NC(=O)[CH-]NCC(F)(F)F | 35.6
NC(=O)C[N]CC(F)(F)F: NC(=O)C[N-]CC(F)(F)F | 45.0
C=C[CH]S(=O)(=O)NCN(C)C: C=C[CH-]S(=O)(=O)NCN(C)C | 48.3
C=CCS(=O)(=O)[N]CN(C)C: C=CCS(=O)(=O)[N-]CN(C)C | 72.9
O=C(C[N+](=O)[O-])[N]CCc1ccccc1: O=C(C[N+](=O)[O-])[N-]CCc1ccccc1 | 80.5
O=S(=O)(C#CC1=Nc2nccnc2[N]1)NC1NC2CCCCC2S1: O=S(=O)(C#Cc1nc2nccnc2[n-]1)NC1NC2CCCCC2S1 | 105.3
O=S(=O)(C#Cc1nc2nccnc2[nH]1)[N]C1NC2CCCCC2S1: O=S(=O)(C#Cc1nc2nccnc2[nH]1)[N-]C1NC2CCCCC2S1 | 98.8